Computed bond lengths and angles (isolated molecules, atoms numbered as in the SMILES, hydrogens last):

CC(=O)C[P@@H]c1ccc(C(F)(F)F)cc1:

bond: length (Å)
C1-C2: 1.504
C2=O3: 1.212
C2-C4: 1.512
C4-P5: 1.862
P5-C6: 1.828
C6:C7: 1.399
C7:C8: 1.388
C8:C9: 1.391
C9-C10: 1.500
C10-F11: 1.336
C10-F12: 1.337
C10-F13: 1.342
C9:C14: 1.389
C14:C15: 1.390
C15:C6: 1.397

angle: value (degrees)
C1-C2-O3: 122.3
C1-C2-C4: 116.8
O3-C2-C4: 120.9
C2-C4-P5: 112.7
C4-P5-C6: 100.2
P5-C6-C7: 122.8
P5-C6-C15: 118.3
C7-C6-C15: 118.9
C6-C7-C8: 120.5
C7-C8-C9: 119.8
C8-C9-C10: 119.2
C8-C9-C14: 120.5
C10-C9-C14: 120.3
C9-C10-F11: 112.2

CC(=O)C[P@@H]c1ccc(F)cc1:

bond: length (Å)
C1-C2: 1.504
C2=O3: 1.212
C2-C4: 1.510
C4-P5: 1.863
P5-C6: 1.825
C6:C7: 1.398
C7:C8: 1.390
C8:C9: 1.383
C9-F10: 1.341
C9:C11: 1.384
C11:C12: 1.390
C12:C6: 1.399

angle: value (degrees)
C1-C2-O3: 122.2
C1-C2-C4: 116.8
O3-C2-C4: 121.0
C2-C4-P5: 112.8
C4-P5-C6: 100.9
P5-C6-C7: 118.3
P5-C6-C12: 123.0
C7-C6-C12: 118.7
C6-C7-C8: 121.2
C7-C8-C9: 118.3
C8-C9-F10: 118.8
C8-C9-C11: 122.4
F10-C9-C11: 118.8
C9-C11-C12: 118.5

CC(=O)C[P@@H]c1ccc(N)cc1:

bond: length (Å)
C1-C2: 1.505
C2=O3: 1.213
C2-C4: 1.509
C4-P5: 1.865
P5-C6: 1.819
C6:C7: 1.399
C7:C8: 1.387
C8:C9: 1.398
C9-N10: 1.392
C9:C11: 1.397
C11:C12: 1.387
C12:C6: 1.398

angle: value (degrees)
C1-C2-O3: 122.2
C1-C2-C4: 116.7
O3-C2-C4: 121.1
C2-C4-P5: 113.0
C4-P5-C6: 101.5
P5-C6-C7: 123.5
P5-C6-C12: 118.7
C7-C6-C12: 117.9
C6-C7-C8: 121.1
C7-C8-C9: 120.6
C8-C9-N10: 120.6
C8-C9-C11: 118.7
N10-C9-C11: 120.6
C9-C11-C12: 120.3